Conformers of O=C1N[C@H](F)[C@H]1C1CCC1, calculated (gas phase, atoms numbered as in the SMILES, hydrogens last, ±0.1 kcal/mol):

| conformer | shape | relative energy (kcal/mol) |
| --- | --- | --- |
| 1 | C4-C6-C7-C8 163° | 0.00 |
| 2 | C4-C6-C7-C8 45° | 0.64 |
| 3 | C4-C6-C7-C8 176° | 0.69 |
| 4 | C4-C6-C7-C8 -83° | 1.00 |
| 5 | C4-C6-C7-C8 40° | 1.73 |